Conformers of C#C[C@H]1[C@@H](N(C)CC)[C@]1(Br)CCN (computed, isolated molecules, atoms numbered as in the SMILES, hydrogens last, ±0.1 kcal/mol)

conformer,shape,energy above the lowest (kcal/mol)
1,C3-C4-N5-C6 156°; C4-N5-C7-C8 167°; C4-C9-C11-C12 -153°; C9-C11-C12-N13 58°; C11-C12-N13-H29 -73°,0.00
2,C3-C4-N5-C6 -81°; C4-N5-C7-C8 -167°; C4-C9-C11-C12 78°; C9-C11-C12-N13 -177°; C11-C12-N13-H29 175°,1.23
3,C3-C4-N5-C6 155°; C4-N5-C7-C8 168°; C4-C9-C11-C12 78°; C9-C11-C12-N13 -177°; C11-C12-N13-H29 -68°,1.26
4,C3-C4-N5-C6 -80°; C4-N5-C7-C8 -165°; C4-C9-C11-C12 -146°; C9-C11-C12-N13 177°; C11-C12-N13-H29 69°,1.34
5,C3-C4-N5-C6 -81°; C4-N5-C7-C8 -166°; C4-C9-C11-C12 78°; C9-C11-C12-N13 -179°; C11-C12-N13-H29 -62°,1.43